One bond to hydrogen stretched or pressed, calculated positions (Å) and forces (kcal/mol/Å, ±0.2). Atoms in the order of the SMILES, hydrogens last

molecule	bond	relaxed length (Å)	length (Å)	force on H, away from its neighbour (kcal/mol/Å)	energy above the relaxed shape (kcal/mol)
CC#CC[C@@H](O)OC	C1–H9	1.088	1.002	86.3	3.5

CC#CC[C@@H](O)OC

atom x y z Fx Fy Fz
C1 1.021 0.097 -3.328 70.3 28.2 29.7
C2 1.088 -0.156 -1.891 1.2 0.0 3.1
C3 1.147 -0.401 -0.711 -0.1 0.3 -1.5
C4 1.188 -0.629 0.733 -0.2 -0.1 0.0
C5 0.051 0.100 1.441 0.0 -0.1 0.6
O6 0.005 1.455 1.101 -0.2 0.1 0.3
O7 -1.131 -0.573 1.119 0.4 -0.3 -0.1
C8 -2.249 -0.086 1.838 -0.4 0.3 -0.2
H9 0.162 -0.251 -3.708 -74.0 -30.0 -32.7
H10 1.080 1.163 -3.538 1.6 0.5 0.6
H11 1.845 -0.396 -3.840 1.1 0.9 0.7
H12 1.112 -1.692 0.954 0.1 0.0 0.1
H13 2.133 -0.262 1.134 0.0 0.0 -0.1
H14 0.207 0.081 2.525 -0.1 0.0 -0.4
H15 0.048 1.499 0.138 0.1 0.1 -0.4
H16 -3.100 -0.691 1.540 0.2 0.1 0.2
H17 -2.091 -0.189 2.915 0.0 0.0 0.0
H18 -2.442 0.961 1.607 0.0 -0.1 0.1